## Conformers, computed (isolated molecules, atoms numbered as in the SMILES, hydrogens last, ±0.1 kcal/mol)

### C[P@](CC(N)=O)[C@@H]1CNCN1

{"conformer": "1", "shape": "C1-P2-C3-C4 -54°; P2-C3-C4-N5 -90°; C3-C4-N5-H17 21°; C1-P2-C7-C8 -78°; hydrogen bond N5-H···N11 2.20 Å", "delta_e_kcal_per_mol": 0.00}
{"conformer": "2", "shape": "C1-P2-C3-C4 -53°; P2-C3-C4-N5 -90°; C3-C4-N5-H17 171°; C1-P2-C7-C8 -78°; hydrogen bond N5-H···N11 2.19 Å", "delta_e_kcal_per_mol": 1.64}
{"conformer": "3", "shape": "C1-P2-C3-C4 -163°; P2-C3-C4-N5 -79°; C3-C4-N5-H17 10°; C1-P2-C7-C8 -175°", "delta_e_kcal_per_mol": 2.16}
{"conformer": "4", "shape": "C1-P2-C3-C4 -47°; P2-C3-C4-N5 96°; C3-C4-N5-H17 -179°; C1-P2-C7-C8 162°; hydrogen bond N11-H···O6 2.17 Å", "delta_e_kcal_per_mol": 3.79}

### C[P@](CC(N)=O)C[C@@H](CCO)n1nnc(SCC(N)=O)n1

{"conformer": "1", "shape": "C1-P2-C3-C4 -67°; P2-C3-C4-N5 -109°; C3-C4-N5-H27 -179°; C1-P2-C7-C8 -105°; P2-C7-C8-C9 179°; hydrogen bond N5-H···O20 1.97 Å; hydrogen bond O11-H···N13 2.20 Å", "delta_e_kcal_per_mol": 0.00}
{"conformer": "2", "shape": "C1-P2-C3-C4 -164°; P2-C3-C4-N5 -64°; C3-C4-N5-H27 170°; C1-P2-C7-C8 72°; P2-C7-C8-C9 166°; hydrogen bond O11-H···O6 2.17 Å", "delta_e_kcal_per_mol": 4.40}
{"conformer": "3", "shape": "C1-P2-C3-C4 179°; P2-C3-C4-N5 -106°; C3-C4-N5-H27 171°; C1-P2-C7-C8 -97°; P2-C7-C8-C9 177°; hydrogen bond N5-H···O20 2.02 Å; hydrogen bond O11-H···N21 2.09 Å", "delta_e_kcal_per_mol": 4.49}
{"conformer": "4", "shape": "C1-P2-C3-C4 -62°; P2-C3-C4-N5 -107°; C3-C4-N5-H27 -17°; C1-P2-C7-C8 -67°; P2-C7-C8-C9 -175°", "delta_e_kcal_per_mol": 6.06}
{"conformer": "5", "shape": "C1-P2-C3-C4 70°; P2-C3-C4-N5 57°; C3-C4-N5-H27 -173°; C1-P2-C7-C8 48°; P2-C7-C8-C9 167°", "delta_e_kcal_per_mol": 7.57}

### C[P@](CC(N)=O)c1ccccc1

{"conformer": "1", "shape": "C1-P2-C3-C4 -46°; P2-C3-C4-N5 -90°; C3-C4-N5-H18 19°; C1-P2-C7-C8 -6°", "delta_e_kcal_per_mol": 0.00}
{"conformer": "2", "shape": "C1-P2-C3-C4 -175°; P2-C3-C4-N5 -48°; C3-C4-N5-H18 173°; C1-P2-C7-C8 104°", "delta_e_kcal_per_mol": 1.47}
{"conformer": "3", "shape": "C1-P2-C3-C4 -177°; P2-C3-C4-N5 -50°; C3-C4-N5-H18 173°; C1-P2-C7-C8 -74°", "delta_e_kcal_per_mol": 1.47}
{"conformer": "4", "shape": "C1-P2-C3-C4 67°; P2-C3-C4-N5 62°; C3-C4-N5-H18 -172°; C1-P2-C7-C8 -135°", "delta_e_kcal_per_mol": 1.57}
{"conformer": "5", "shape": "C1-P2-C3-C4 180°; P2-C3-C4-N5 81°; C3-C4-N5-H18 -15°; C1-P2-C7-C8 -136°", "delta_e_kcal_per_mol": 1.85}

### C[P@](CC(N)=O)c1cncn1/C(=N\O)Oc1nc([N+](=O)[O-])n[nH]1

{"conformer": "1", "shape": "C1-P2-C3-C4 -68°; P2-C3-C4-N5 -98°; C3-C4-N5-H29 165°; C1-P2-C7-C8 -146°; C10-N11-C12-N13 -47°; hydrogen bond N23-H···O6 1.82 Å", "delta_e_kcal_per_mol": 0.00}
{"conformer": "2", "shape": "C1-P2-C3-C4 179°; P2-C3-C4-N5 -31°; C3-C4-N5-H29 6°; C1-P2-C7-C8 -110°; C10-N11-C12-N13 95°; hydrogen bond N23-H···O6 1.77 Å", "delta_e_kcal_per_mol": 0.96}
{"conformer": "3", "shape": "C1-P2-C3-C4 170°; P2-C3-C4-N5 -51°; C3-C4-N5-H29 175°; C1-P2-C7-C8 -14°; C10-N11-C12-N13 -127°; hydrogen bond N23-H···O6 1.80 Å", "delta_e_kcal_per_mol": 1.18}
{"conformer": "4", "shape": "C1-P2-C3-C4 -169°; P2-C3-C4-N5 -77°; C3-C4-N5-H29 172°; C1-P2-C7-C8 -123°; C10-N11-C12-N13 -51°; hydrogen bond O14-H···O6 1.75 Å; hydrogen bond N23-H···N13 2.08 Å", "delta_e_kcal_per_mol": 1.99}
{"conformer": "5", "shape": "C1-P2-C3-C4 -35°; P2-C3-C4-N5 96°; C3-C4-N5-H29 -7°; C1-P2-C7-C8 -125°; C10-N11-C12-N13 -43°; hydrogen bond N23-H···N13 2.12 Å", "delta_e_kcal_per_mol": 2.65}

### C[P@](CC(N)=O)n1cc2c(n1)[C@H]1NCCCC[C@H]1O2

{"conformer": "1", "shape": "C1-P2-C3-C4 -55°; P2-C3-C4-N5 -93°; C3-C4-N5-H25 19°; C1-P2-N7-C8 4°", "delta_e_kcal_per_mol": 0.00}
{"conformer": "2", "shape": "C1-P2-C3-C4 81°; P2-C3-C4-N5 151°; C3-C4-N5-H25 174°; C1-P2-N7-C8 -131°", "delta_e_kcal_per_mol": 0.68}
{"conformer": "3", "shape": "C1-P2-C3-C4 -13°; P2-C3-C4-N5 -81°; C3-C4-N5-H25 21°; C1-P2-N7-C8 -118°; hydrogen bond N5-H···N11 2.03 Å", "delta_e_kcal_per_mol": 0.76}
{"conformer": "4", "shape": "C1-P2-C3-C4 -12°; P2-C3-C4-N5 -83°; C3-C4-N5-H25 20°; C1-P2-N7-C8 -118°; hydrogen bond N5-H···N11 2.05 Å", "delta_e_kcal_per_mol": 0.87}
{"conformer": "5", "shape": "C1-P2-C3-C4 79°; P2-C3-C4-N5 160°; C3-C4-N5-H25 5°; C1-P2-N7-C8 -128°", "delta_e_kcal_per_mol": 3.36}

### C[P@](CC(N)=O)n1cc2c(n1)[C@H]1NCCCC[C@@H]1O2

{"conformer": "1", "shape": "C1-P2-C3-C4 -168°; P2-C3-C4-N5 91°; C3-C4-N5-H25 -13°; C1-P2-N7-C8 -138°", "delta_e_kcal_per_mol": 0.00}
{"conformer": "2", "shape": "C1-P2-C3-C4 -170°; P2-C3-C4-N5 91°; C3-C4-N5-H25 -173°; C1-P2-N7-C8 -121°; hydrogen bond N5-H···N11 2.27 Å", "delta_e_kcal_per_mol": 1.27}
{"conformer": "3", "shape": "C1-P2-C3-C4 -13°; P2-C3-C4-N5 -81°; C3-C4-N5-H25 21°; C1-P2-N7-C8 -122°; hydrogen bond N5-H···N11 2.04 Å", "delta_e_kcal_per_mol": 1.61}
{"conformer": "4", "shape": "C1-P2-C3-C4 -55°; P2-C3-C4-N5 -95°; C3-C4-N5-H25 164°; C1-P2-N7-C8 -169°", "delta_e_kcal_per_mol": 1.64}
{"conformer": "5", "shape": "C1-P2-C3-C4 82°; P2-C3-C4-N5 146°; C3-C4-N5-H25 177°; C1-P2-N7-C8 -135°", "delta_e_kcal_per_mol": 2.72}